A distorted molecule: calculated positions (Å) and forces (eV/Å, ±0.009); atoms in the order of the SMILES, hydrogens last

# C=CC/C=N/C(=O)CCC

Energy above the relaxed shape: 1.55 eV

{"atoms": ["C", "C", "C", "C", "N", "C", "O", "C", "C", "C", "H", "H", "H", "H", "H", "H", "H", "H", "H", "H", "H", "H", "H"],
 "positions": [[-4.27, -0.4, -0.64], [-3.22, -0.71, 0.03], [-2.28, -1.68, -0.45], [-0.94, -1.06, -0.59], [0.13, -1.33, 0.2], [1.25, -0.57, -0.22], [1.68, -0.61, -1.36], [1.97, -0.03, 1.05], [3.04, 0.96, 0.65], [2.53, 2.23, 0.09], [-5.06, 0.4, -0.24], [-4.55, -0.75, -1.58], [-3.13, -0.34, 1.05], [-2.16, -2.54, 0.36], [-2.55, -2.23, -1.36], [-0.92, -0.29, -1.42], [2.27, -0.86, 1.52], [1.18, 0.44, 1.62], [3.73, 0.51, -0.13], [3.67, 1.18, 1.58], [1.93, 2.8, 0.72], [1.98, 1.99, -0.86], [3.33, 2.78, -0.15]],
 "forces": [[-4.6, 3.92, 0.63], [0.11, -0.06, 1.81], [2.14, -3.59, 2.09], [3.01, -0.07, 0.99], [-4.03, 1.14, -3.06], [1.3, -1.07, 0.25], [-0.37, 0.61, 1.17], [-1.66, 3.26, -3.77], [2.15, -1.21, 1.21], [-2.31, -2.27, -1.68], [1.93, -1.9, -0.64], [0.03, -0.79, -1.49], [0.44, 0.1, -0.23], [-0.17, 1.52, -1.37], [-0.2, 0.52, -0.16], [0.46, -0.74, 1.01], [1.33, -2.92, 1.91], [0.01, 0.07, 0.4], [-0.88, 0.33, 1.19], [-0.63, -0.29, -1.19], [-1.2, 0.72, 1.21], [0.35, 0.44, 0.84], [2.8, 2.26, -1.1]]}